## Geometry (computed, gas phase, Å, at the energy minimum)

29
C8H12FN5O2S
N 0.675 -2.151 -0.367
H 2.659 2.257 -1.202
N 1.983 0.992 0.033
N -2.223 -1.382 1.347
C 0.268 0.916 1.754
H -0.501 -2.100 1.120
C -1.651 0.246 -0.343
H 2.318 -0.715 1.162
C -2.267 0.048 0.995
O 0.476 -2.086 1.017
H -2.757 -1.885 0.644
H -1.607 -0.027 -3.507
C 0.588 1.333 0.323
C 1.619 -1.377 -0.746
F 0.577 2.725 0.256
C 2.389 -0.417 0.123
N -2.272 -0.178 -1.491
H 1.834 -1.425 -1.806
H 0.475 1.074 -2.504
H -2.682 -1.526 2.239
C -0.438 0.813 -0.624
H -3.293 0.425 0.966
N -0.328 0.758 -1.991
H 3.437 -0.424 -0.164
H 0.833 1.562 2.423
S -1.467 1.118 2.214
O 2.245 1.399 -1.326
H 0.553 -0.118 1.913
C -1.443 0.147 -2.458

Structure: N[C@H]1SC[C@@](F)(N(O)C/C=N\O)c2[nH]cnc21

39
C12H18N6O2S
N 1.894 -0.923 -6.229
N 3.176 -0.930 -4.342
C -0.041 -0.607 -1.710
C -1.122 -1.847 1.023
H 2.740 -0.575 -6.659
O -1.198 -0.548 -2.095
C 0.816 -0.715 -4.049
N 2.331 -0.843 -2.209
H -1.274 2.120 3.820
C 0.482 1.650 1.672
H -0.306 -2.473 1.386
H 1.707 1.717 3.441
H 1.328 1.798 1.003
H 0.318 -0.967 -7.259
O 0.778 -0.270 -6.784
C -2.162 -0.167 3.025
H -1.552 -2.306 0.135
H -2.605 -0.285 4.020
H -0.380 2.180 1.260
H -3.710 0.525 1.900
C -0.673 0.118 3.196
N 0.356 -0.569 -0.428
C -0.397 1.474 3.889
H 1.049 -0.384 2.017
S -2.444 -1.791 2.269
H 1.346 -0.671 -0.259
C 0.748 2.113 3.100
H -3.022 1.685 2.813
C -0.586 -0.463 0.672
N -2.823 0.877 2.236
H -0.278 -0.693 3.809
H -1.410 0.165 0.338
H -0.173 1.350 4.947
C 0.118 0.176 1.858
H -0.190 -0.616 -4.422
C 1.941 -0.833 -4.852
N 3.350 -0.942 -3.037
H 0.780 3.196 3.206
C 1.089 -0.727 -2.702

Structure: N[C@H]1SC[C@H](NC(=O)c2cc(NO)nnn2)[C@H]2CCC[C@H]21

39
C12H18N6O2S
N -0.891 -0.533 -0.212
C 1.926 2.099 -1.984
H 2.895 0.597 -3.215
H -0.147 2.029 -0.178
C 1.718 -0.253 -1.624
N -1.324 -0.260 3.733
C -0.447 2.385 -1.165
H 2.044 2.464 -0.962
C 0.394 0.190 -2.243
H 3.650 0.791 -1.636
N -0.292 3.819 -1.168
H 0.104 2.132 -3.189
H -0.903 -1.491 -2.014
N -1.155 -0.383 2.447
H -2.058 0.366 -3.236
H 0.227 -3.449 2.310
H 1.663 -0.178 -0.535
C -0.613 -1.519 1.948
O -0.503 -3.029 6.346
C 0.439 1.746 -2.223
N -0.012 -3.248 5.049
H -0.916 -2.149 6.271
C -2.101 0.284 -2.150
H 0.408 -0.113 -3.294
C -0.212 -2.559 2.737
C -0.416 -2.352 4.104
C 2.695 0.788 -2.158
H -0.128 -4.222 4.816
N -0.970 -1.228 4.569
H 1.972 -1.282 -1.871
C -0.868 -0.459 -1.661
H -0.674 4.209 -2.021
C -0.453 -1.612 0.454
O 0.046 -2.606 -0.052
S -2.226 1.940 -1.410
H 2.271 2.894 -2.641
H -1.342 0.196 0.326
H -3.014 -0.243 -1.877
H -0.789 4.240 -0.394

Structure: N[C@H]1SC[C@H](NC(=O)c2cc(NO)nnn2)[C@@H]2CCC[C@@H]21

31
C9H15F3N2OS
C -0.810 0.191 -0.541
C -2.096 0.142 2.203
F 3.502 -0.521 0.952
S -3.176 0.568 0.819
H 0.758 -0.070 -3.386
H -0.832 1.275 -0.690
H 2.562 -0.253 -1.786
H -0.047 0.317 2.823
C 1.968 0.660 -1.761
H -0.603 1.644 1.805
C 2.224 -0.907 0.920
C -0.656 0.562 1.953
H -2.738 0.058 -1.411
H -1.772 -2.164 -1.050
C 0.625 0.417 -2.422
H 0.111 1.371 -2.591
H -2.511 0.660 3.066
H -3.248 -2.054 -0.342
F 2.168 -1.933 0.033
H -2.159 -0.930 2.380
O -0.222 -0.437 -1.669
H 1.195 2.011 -0.251
H -0.151 -1.223 0.883
N 1.384 0.164 0.645
C -0.049 -0.146 0.742
C -2.261 -0.282 -0.485
N -2.294 -1.723 -0.302
H 2.504 1.412 -2.346
C 1.863 1.151 -0.317
F 1.926 -1.457 2.106
H 2.837 1.495 0.021

Structure: N[C@H]1SCC[C@H]2[C@H]1OCCCN2C(F)(F)F